# Proton affinities, computed (isolated molecules, 298.15 K, ±0.02 eV)

## COC(C)(O)C(F)(F)F

{"ion_formed": "C[OH+]C(C)(O)C(F)(F)F", "atom": "O", "proton_affinity_ev": 7.969}

## CC(C)=N

{"ion_formed": "CC(C)=[NH2+]", "atom": "N", "proton_affinity_ev": 9.738}

## C=CN1CCN(O)CC1

{"ion_formed": "C=C[NH+]1CCN(O)CC1", "atom": "N", "proton_affinity_ev": 9.588}
{"ion_formed": "C=CN1CC[NH+](O)CC1", "atom": "N", "proton_affinity_ev": 9.333}

## O=COCCCCl

{"ion_formed": "[OH+]=COCCCCl", "atom": "O", "proton_affinity_ev": 8.323}
{"ion_formed": "O=C[OH+]CCCCl", "atom": "O", "proton_affinity_ev": 7.693}

## NCC1CCN(C=O)C1

{"ion_formed": "[NH3+]CC1CCN(C=O)C1", "atom": "N", "proton_affinity_ev": 9.845}
{"ion_formed": "NCC1CCN(C=[OH+])C1", "atom": "O", "proton_affinity_ev": 9.542}

## CCCSCC(=O)O

{"ion_formed": "CCC[SH+]CC(=O)O", "atom": "S", "proton_affinity_ev": 8.734}
{"ion_formed": "CCCSCC(O)=[OH+]", "atom": "O", "proton_affinity_ev": 8.597}

## CCC(CC=O)C(C)C

{"ion_formed": "CCC(CC=[OH+])C(C)C", "atom": "O", "proton_affinity_ev": 8.350}